Calculated vibrations (isolated molecules, harmonic):

CC(C)(C)[C@H](CS(C)(=O)=O)C(=O)O, C8H16O4S

Frequencies (harmonic, cm-1): 33, 58, 76, 78, 130, 169, 198, 213, 233, 246, 261, 282, 302, 310, 328, 341, 364, 403, 415, 456, 464, 521, 541, 620, 649, 711, 721, 798, 816, 847, 923, 953, 956, 968, 970, 976, 1010, 1044, 1059, 1104, 1157, 1171, 1192, 1227, 1261, 1264, 1292, 1318, 1352, 1356, 1381, 1410, 1410, 1430, 1439, 1443, 1459, 1471, 1487, 1493, 1494, 1514, 1519, 1525, 1802, 3032, 3035, 3039, 3060, 3077, 3082, 3109, 3109, 3112, 3118, 3118, 3124, 3143, 3166, 3176, 3756
Zero-point energy: 152.5 kcal/mol
Entropy at 298.15 K (vibrations below 60 cm^-1 counted as 60): 506.6 J/(mol K)
Rotational constants (GHz): 1.038, 0.515, 0.433

CC(C)(C)[C@H](C[Si](C)(C)C)C(=O)O, C10H22O2Si

Frequencies (harmonic, cm-1): 23, 52, 68, 83, 101, 145, 151, 162, 171, 187, 198, 199, 214, 227, 236, 263, 285, 296, 303, 318, 339, 401, 414, 438, 512, 606, 618, 634, 678, 684, 702, 707, 716, 737, 782, 802, 824, 858, 863, 886, 904, 949, 953, 962, 967, 1037, 1052, 1089, 1142, 1181, 1206, 1249, 1262, 1274, 1288, 1289, 1296, 1311, 1357, 1402, 1406, 1420, 1433, 1446, 1458, 1461, 1463, 1472, 1473, 1480, 1486, 1493, 1495, 1510, 1518, 1525, 1804, 3024, 3026, 3026, 3026, 3029, 3033, 3037, 3045, 3085, 3101, 3105, 3106, 3107, 3107, 3108, 3110, 3110, 3111, 3114, 3115, 3125, 3758
Zero-point energy: 191.3 kcal/mol
Entropy at 298.15 K (vibrations below 60 cm^-1 counted as 60): 561.2 J/(mol K)
Rotational constants (GHz): 0.959, 0.467, 0.404

CC(C)(C)CC(C(=O)O)C(=O)O, C8H14O4

Frequencies (harmonic, cm-1): 32, 48, 64, 86, 142, 152, 214, 239, 250, 275, 304, 309, 348, 385, 392, 409, 457, 517, 554, 598, 631, 649, 719, 751, 786, 844, 932, 946, 952, 957, 962, 986, 1050, 1075, 1096, 1148, 1169, 1217, 1239, 1273, 1291, 1295, 1342, 1378, 1391, 1405, 1407, 1426, 1434, 1480, 1488, 1491, 1494, 1516, 1516, 1525, 1814, 1836, 3024, 3026, 3030, 3048, 3090, 3094, 3101, 3102, 3104, 3107, 3108, 3119, 3770, 3773
Zero-point energy: 137.5 kcal/mol
Entropy at 298.15 K (vibrations below 60 cm^-1 counted as 60): 477.7 J/(mol K)
Rotational constants (GHz): 1.226, 0.691, 0.540